Computed isomers of C10H16F3NOS (gas phase, 298.15 K, ±0.011 eV):

isomer: ΔH relative to the lowest isomer listed (eV)
- CCS[C@@H]1[C@H]2CCC[C@H]2N[C@@H]1OC(F)(F)F: 0.000
- CCS[C@@H]1[C@@H]2CCC[C@@H]2N[C@@H]1OC(F)(F)F: 0.002
- CCS[C@@H]1[C@H]2CCC[C@@H]2N[C@@H]1OC(F)(F)F: 0.495
- CCS[C@@H]1[C@@H]2CCC[C@H]2N[C@@H]1OC(F)(F)F: 0.523